Distorted molecules, calculated positions (Å), relaxed positions (Å), forces (kJ/mol/Å, ±0.9) and work on the way back, half of force times distance (kJ/mol). Atoms in the order of the SMILES, hydrogens last

**C=C[C@@H](N)S/C=C/COC**

C1: at (-0.074, 2.483, -1.945); relaxed (-0.066, 2.491, -1.989); force (-20.1, -128.3, -184.5); work (3.5)
C2: at (0.789, 1.502, -2.266); relaxed (0.795, 1.532, -2.322); force (-42.2, 50.7, -81.1); work (2.9)
C3: at (2.032, 1.137, -1.516); relaxed (2.011, 1.165, -1.528); force (-67.1, 46.9, 36.0); work (1.1)
N4: at (2.148, 1.937, -0.319); relaxed (2.141, 1.948, -0.329); force (-2.5, -15.1, 36.6); work (-0.3)
S5: at (2.019, -0.662, -1.254); relaxed (2.040, -0.671, -1.267); force (79.6, -73.4, -25.9); work (1.3)
C6: at (0.600, -0.849, -0.282); relaxed (0.608, -0.832, -0.273); force (-6.8, 85.0, -39.1); work (0.5)
C7: at (0.580, -1.596, 0.804); relaxed (0.572, -1.621, 0.803); force (-75.6, -65.9, 70.1); work (1.1)
C8: at (-0.667, -1.875, 1.604); relaxed (-0.659, -1.873, 1.609); force (55.0, 50.4, -13.1); work (0.2)
O9: at (-1.726, -1.050, 1.169); relaxed (-1.720, -1.075, 1.150); force (113.4, -51.3, -71.8); work (1.7)
C10: at (-2.880, -1.345, 1.842); relaxed (-2.905, -1.332, 1.867); force (-100.8, 85.6, 190.2); work (4.2)
H11: at (-0.934, 2.673, -2.615); relaxed (-0.930, 2.692, -2.605); force (58.1, -10.6, 62.1); work (0.3)
H12: at (0.089, 3.100, -1.123); relaxed (0.087, 3.106, -1.114); force (10.5, 89.7, 121.0); work (0.8)
H13: at (0.618, 0.940, -3.194); relaxed (0.634, 0.937, -3.212); force (7.1, 10.3, 48.2); work (-0.4)
H14: at (2.910, 1.285, -2.140); relaxed (2.901, 1.314, -2.142); force (5.2, 4.2, -7.2); work (0.0)
H15: at (1.346, 1.741, 0.299); relaxed (1.368, 1.750, 0.296); force (70.1, 8.1, -32.0); work (0.9)
H16: at (3.011, 1.703, 0.172); relaxed (2.987, 1.686, 0.161); force (-45.6, 3.5, -5.5); work (0.5)
H17: at (-0.257, -0.285, -0.618); relaxed (-0.281, -0.305, -0.596); force (-26.5, -11.2, 7.8); work (0.5)
H18: at (1.458, -2.125, 1.133); relaxed (1.467, -2.140, 1.127); force (26.9, -5.3, 4.9); work (0.1)
H19: at (-0.912, -2.940, 1.520); relaxed (-0.930, -2.937, 1.546); force (-18.7, 1.2, -2.3); work (0.1)
H20: at (-0.457, -1.667, 2.664); relaxed (-0.456, -1.661, 2.667); force (-6.1, -9.1, -2.2); work (0.0)
H21: at (-3.261, -2.350, 1.747); relaxed (-3.224, -2.371, 1.743); force (26.4, -65.4, -18.9); work (1.2)
H22: at (-3.653, -0.694, 1.476); relaxed (-3.671, -0.672, 1.473); force (-26.1, 33.2, -19.1); work (0.6)
H23: at (-2.761, -1.113, 2.940); relaxed (-2.771, -1.130, 2.934); force (-13.9, -33.6, -73.9); work (0.6)

Sum of the work: 21.7 kJ/mol. Energy above the relaxed shape: 21.6 kJ/mol

**Cc1ccc([C@@H]2COO2)cc1**

C1: at (-2.117, -1.357, 2.433); relaxed (-2.117, -1.357, 2.433); force (-23.9, 39.3, -22.2); work (0.0)
C2: at (-1.230, -0.690, 1.421); relaxed (-1.230, -0.690, 1.421); force (320.1, -556.5, 259.7); work (0.0)
C3: at (0.044, -1.189, 1.144); relaxed (0.044, -1.189, 1.144); force (84.9, -123.0, 50.9); work (0.0)
C4: at (0.875, -0.562, 0.226); relaxed (0.875, -0.562, 0.226); force (14.4, -5.3, -3.7); work (0.0)
C5: at (0.449, 0.588, -0.436); relaxed (0.449, 0.588, -0.436); force (116.3, 41.9, -92.3); work (0.0)
C6: at (1.321, 1.247, -1.448); relaxed (1.321, 1.247, -1.448); force (19.5, -7.9, -1.5); work (0.0)
C7: at (1.780, 0.476, -2.671); relaxed (1.780, 0.476, -2.671); force (-0.1, 2.0, -2.6); work (0.0)
O8: at (3.133, 0.908, -2.416); relaxed (3.133, 0.908, -2.416); force (-0.6, -0.1, -0.1); work (0.0)
O9: at (2.716, 1.322, -1.038); relaxed (2.716, 1.322, -1.038); force (0.5, 1.3, -3.5); work (0.0)
C10: at (-0.816, 1.098, -0.156); relaxed (-0.816, 1.098, -0.156); force (510.8, 228.9, -439.8); work (0.0)
C11: at (-1.353, 0.339, 0.695); relaxed (-1.648, 0.461, 0.756); force (-1327.0, 515.6, 292.7); work (236.1)
H12: at (-1.812, -2.388, 2.602); relaxed (-1.812, -2.388, 2.602); force (7.7, 6.5, -8.6); work (0.0)
H13: at (-2.074, -0.836, 3.389); relaxed (-2.074, -0.836, 3.389); force (1.3, 5.1, -2.9); work (0.0)
H14: at (-3.155, -1.358, 2.104); relaxed (-3.155, -1.358, 2.104); force (-0.2, 5.8, -2.6); work (0.0)
H15: at (0.387, -2.079, 1.655); relaxed (0.387, -2.079, 1.655); force (19.6, -9.5, -2.7); work (0.0)
H16: at (1.865, -0.953, 0.029); relaxed (1.865, -0.953, 0.029); force (-2.8, 1.2, 0.9); work (0.0)
H17: at (0.955, 2.246, -1.694); relaxed (0.955, 2.246, -1.694); force (-0.1, 0.3, 0.7); work (0.0)
H18: at (1.683, -0.605, -2.564); relaxed (1.683, -0.605, -2.564); force (0.2, 0.1, 0.2); work (0.0)
H19: at (1.428, 0.809, -3.645); relaxed (1.428, 0.809, -3.645); force (0.6, -0.7, 1.0); work (0.0)
H20: at (-1.152, 1.998, -0.656); relaxed (-1.152, 1.998, -0.656); force (-37.7, -21.4, 36.1); work (0.0)
H21: at (-2.631, 0.866, 0.960); relaxed (-2.631, 0.866, 0.960); force (296.2, -123.8, -59.9); work (0.0)

Sum of the work: 236.1 kJ/mol. Energy above the relaxed shape: 276.2 kJ/mol